Bond lengths and angles, calculated (gas phase, atoms numbered as in the SMILES, hydrogens last)

CN[C@]12CCCNC[C@@H]1CSC[C@H]2C(=O)O

bond: length (Å)
- C1-N2: 1.464
- N2-C3: 1.479
- C3-C4: 1.545
- C4-C5: 1.529
- C5-C6: 1.522
- C6-N7: 1.464
- N7-C8: 1.460
- C8-C9: 1.534
- C9-C10: 1.527
- C10-S11: 1.811
- S11-C12: 1.816
- C12-C13: 1.520
- C13-C14: 1.533
- C14=O15: 1.203
- C14-O16: 1.335
- C9-C3: 1.561
- C13-C3: 1.552
- C1-H17: 1.091
- C1-H18: 1.088
- C1-H19: 1.088
- N2-H20: 1.014
- C4-H21: 1.091
- C4-H22: 1.091
- C5-H23: 1.092
- C5-H24: 1.092
- C6-H25: 1.090
- C6-H26: 1.098
- N7-H27: 1.010
- C8-H28: 1.099
- C8-H29: 1.092
- C9-H30: 1.093
- C10-H31: 1.090
- C10-H32: 1.089
- C12-H33: 1.089
- C12-H34: 1.086
- C13-H35: 1.094
- O16-H36: 0.995

angle: value (degrees)
- C1-N2-C3: 118.5
- N2-C3-C4: 107.5
- N2-C3-C9: 115.4
- N2-C3-C13: 107.6
- C4-C3-C9: 108.0
- C4-C3-C13: 108.5
- C9-C3-C13: 109.6
- C3-C4-C5: 117.4
- C4-C5-C6: 116.3
- C5-C6-N7: 110.6
- C6-N7-C8: 114.8
- N7-C8-C9: 114.1
- C8-C9-C10: 108.5
- C8-C9-C3: 115.3

CN[C@]12CCCNC[C@@H]1CSC[C@@H]2C(=O)O

bond: length (Å)
- C1-N2: 1.451
- N2-C3: 1.465
- C3-C4: 1.544
- C4-C5: 1.531
- C5-C6: 1.533
- C6-N7: 1.455
- N7-C8: 1.455
- C8-C9: 1.547
- C9-C10: 1.525
- C10-S11: 1.808
- S11-C12: 1.803
- C12-C13: 1.534
- C13-C14: 1.510
- C14=O15: 1.207
- C14-O16: 1.347
- C9-C3: 1.548
- C13-C3: 1.556
- C1-H17: 1.088
- C1-H18: 1.090
- C1-H19: 1.097
- N2-H20: 1.012
- C4-H21: 1.092
- C4-H22: 1.092
- C5-H23: 1.094
- C5-H24: 1.092
- C6-H25: 1.094
- C6-H26: 1.090
- N7-H27: 1.012
- C8-H28: 1.089
- C8-H29: 1.092
- C9-H30: 1.094
- C10-H31: 1.088
- C10-H32: 1.090
- C12-H33: 1.087
- C12-H34: 1.090
- C13-H35: 1.090
- O16-H36: 0.967

angle: value (degrees)
- C1-N2-C3: 118.9
- N2-C3-C4: 112.2
- N2-C3-C9: 111.3
- N2-C3-C13: 106.3
- C4-C3-C9: 110.9
- C4-C3-C13: 109.5
- C9-C3-C13: 106.4
- C3-C4-C5: 117.1
- C4-C5-C6: 113.3
- C5-C6-N7: 118.1
- C6-N7-C8: 115.2
- N7-C8-C9: 114.6
- C8-C9-C10: 113.0
- C8-C9-C3: 115.6

CN[C@]12CCN(C)CCC[C@H]1CCC[C@H]2C(F)(F)F

bond: length (Å)
- C1-N2: 1.453
- N2-C3: 1.470
- C3-C4: 1.545
- C4-C5: 1.536
- C5-N6: 1.460
- N6-C7: 1.448
- N6-C8: 1.451
- C8-C9: 1.533
- C9-C10: 1.534
- C10-C11: 1.540
- C11-C12: 1.530
- C12-C13: 1.518
- C13-C14: 1.518
- C14-C15: 1.533
- C15-C16: 1.519
- C16-F17: 1.340
- C16-F18: 1.344
- C16-F19: 1.344
- C11-C3: 1.556
- C15-C3: 1.567
- C1-H20: 1.089
- C1-H21: 1.097
- C1-H22: 1.088
- N2-H23: 1.008
- C4-H24: 1.090
- C4-H25: 1.090
- C5-H26: 1.092
- C5-H27: 1.095
- C7-H28: 1.090
- C7-H29: 1.101
- C7-H30: 1.090
- C8-H31: 1.087
- C8-H32: 1.093
- C9-H33: 1.094
- C9-H34: 1.093
- C10-H35: 1.088
- C10-H36: 1.094
- C11-H37: 1.096
- C12-H38: 1.093
- C12-H39: 1.089
- C13-H40: 1.091
- C13-H41: 1.094
- C14-H42: 1.092
- C14-H43: 1.090
- C15-H44: 1.093

angle: value (degrees)
- C1-N2-C3: 119.4
- N2-C3-C4: 105.4
- N2-C3-C11: 107.0
- N2-C3-C15: 112.0
- C4-C3-C11: 115.9
- C4-C3-C15: 110.4
- C11-C3-C15: 106.2
- C3-C4-C5: 116.7
- C4-C5-N6: 115.3
- C5-N6-C7: 109.5
- C5-N6-C8: 116.2
- C7-N6-C8: 112.5
- N6-C8-C9: 119.3
- C8-C9-C10: 119.0

CN[C@]12CCN(C)CCC[C@@H]1CCC[C@H]2C(F)(F)F

bond: length (Å)
- C1-N2: 1.453
- N2-C3: 1.477
- C3-C4: 1.547
- C4-C5: 1.531
- C5-N6: 1.453
- N6-C7: 1.450
- N6-C8: 1.464
- C8-C9: 1.522
- C9-C10: 1.525
- C10-C11: 1.545
- C11-C12: 1.532
- C12-C13: 1.521
- C13-C14: 1.522
- C14-C15: 1.534
- C15-C16: 1.520
- C16-F17: 1.339
- C16-F18: 1.344
- C16-F19: 1.346
- C11-C3: 1.551
- C15-C3: 1.568
- C1-H20: 1.088
- C1-H21: 1.098
- C1-H22: 1.089
- N2-H23: 1.009
- C4-H24: 1.091
- C4-H25: 1.093
- C5-H26: 1.085
- C5-H27: 1.106
- C7-H28: 1.102
- C7-H29: 1.089
- C7-H30: 1.089
- C8-H31: 1.097
- C8-H32: 1.093
- C9-H33: 1.094
- C9-H34: 1.094
- C10-H35: 1.093
- C10-H36: 1.091
- C11-H37: 1.088
- C12-H38: 1.092
- C12-H39: 1.096
- C13-H40: 1.092
- C13-H41: 1.091
- C14-H42: 1.088
- C14-H43: 1.092
- C15-H44: 1.092

angle: value (degrees)
- C1-N2-C3: 119.0
- N2-C3-C4: 104.9
- N2-C3-C11: 106.3
- N2-C3-C15: 108.3
- C4-C3-C11: 111.7
- C4-C3-C15: 113.9
- C11-C3-C15: 111.2
- C3-C4-C5: 122.9
- C4-C5-N6: 116.6
- C5-N6-C7: 109.7
- C5-N6-C8: 114.0
- C7-N6-C8: 112.1
- N6-C8-C9: 112.0
- C8-C9-C10: 114.7